Computed geometry (gas phase, Å, at the energy minimum):

23
C8H10F4O
C 0.585 1.442 2.012
F -0.157 3.563 -0.793
H -1.458 1.861 1.739
H -2.028 2.836 -0.626
H 0.585 1.640 3.074
C 1.563 -2.531 0.235
F 1.968 -1.473 0.955
H -0.417 -1.225 -2.288
F 0.662 -3.180 0.984
C -0.572 1.310 -0.191
C -0.520 1.566 1.281
H 0.422 1.020 -0.551
C 1.025 -2.134 -1.104
C -1.045 2.519 -0.974
C -1.071 -1.008 -0.214
H -0.630 -1.053 0.783
F 2.619 -3.338 0.098
H 1.638 -2.427 -1.942
H 1.522 1.143 1.561
H -1.957 -1.643 -0.223
C -0.117 -1.471 -1.276
O -1.530 0.301 -0.503
H -1.090 2.283 -2.035
SMILES: C=C[C@H](CF)OC/C=C\C(F)(F)F